**Tautomers (calculated, gas phase, 298.15 K, from a machine-learned potential, ±3 kJ/mol)**

tautomer A,tautomer B,ΔH (A to B) (kJ/mol),ΔG (A to B) (kJ/mol),B at equilibrium (%)
C#Cc1ccc(SC)c(NC(O)=C2CCSCS2)c1,C#Cc1ccc(SC)c(NC(=O)C2CCSCS2)c1,-78,-80,>99
C#Cc1ccc(SC)c(N=C(O)C2CCSCS2)c1,C#Cc1ccc(SC)c(NC(=O)C2CCSCS2)c1,-57,-57,>99